## Computed vibrations (isolated molecules, harmonic)

### O[C@H]1CN[C@@H]1Cl, C3H6ClNO

Vibrational wavenumbers, cm⁻¹: 130, 225, 306, 356, 403, 450, 669, 734, 859, 933, 953, 1007, 1035, 1094, 1134, 1176, 1210, 1243, 1283, 1307, 1333, 1382, 1439, 1514, 3053, 3122, 3134, 3159, 3568, 3810
Zero-point energy: 251 kJ/mol
Entropy at 298.15 K (vibrations below 60 cm^-1 counted as 60): 325.6 J/(mol K)
Rotational constants (GHz): 5.399, 2.052, 1.765

### CC(C)CS(=O)(=O)NCC(F)(F)F, C6H12F3NO2S

Vibrational wavenumbers, cm⁻¹: 26, 29, 47, 69, 98, 134, 194, 228, 229, 253, 280, 304, 319, 332, 361, 370, 412, 423, 499, 533, 539, 589, 597, 674, 780, 832, 848, 859, 880, 940, 978, 982, 986, 1109, 1145, 1152, 1181, 1192, 1204, 1210, 1243, 1294, 1311, 1323, 1371, 1379, 1394, 1411, 1430, 1436, 1454, 1460, 1485, 1495, 1501, 1513, 1518, 3030, 3035, 3053, 3063, 3084, 3104, 3109, 3118, 3125, 3140, 3145, 3621
Zero-point energy: 511 kJ/mol
Entropy at 298.15 K (vibrations below 60 cm^-1 counted as 60): 503.1 J/(mol K)
Rotational constants (GHz): 1.202, 0.383, 0.331

### COC(=O)/C=N/C(=O)CCC(C)=O, C8H11NO4

Vibrational wavenumbers, cm⁻¹: 24, 33, 47, 75, 91, 101, 112, 121, 158, 203, 219, 234, 290, 313, 368, 444, 460, 508, 576, 610, 661, 719, 727, 782, 836, 882, 919, 946, 995, 1001, 1038, 1077, 1080, 1162, 1186, 1202, 1220, 1225, 1256, 1347, 1360, 1380, 1398, 1410, 1448, 1468, 1474, 1482, 1487, 1497, 1507, 1708, 1767, 1773, 1786, 3045, 3053, 3065, 3067, 3095, 3118, 3122, 3124, 3150, 3166, 3186
Zero-point energy: 493 kJ/mol
Entropy at 298.15 K (vibrations below 60 cm^-1 counted as 60): 511.5 J/(mol K)
Rotational constants (GHz): 1.804, 0.343, 0.316

### COC(=O)/C=N\C(=O)CCC(C)=O, C8H11NO4

Vibrational wavenumbers, cm⁻¹: 32, 42, 57, 85, 106, 120, 148, 161, 165, 203, 238, 258, 312, 335, 364, 474, 484, 509, 574, 602, 648, 703, 756, 792, 796, 875, 904, 962, 966, 1000, 1045, 1063, 1080, 1137, 1189, 1198, 1226, 1228, 1253, 1328, 1369, 1380, 1397, 1410, 1453, 1467, 1475, 1479, 1486, 1503, 1507, 1723, 1765, 1772, 1794, 3042, 3051, 3067, 3070, 3108, 3115, 3118, 3154, 3155, 3164, 3205
Zero-point energy: 494 kJ/mol
Entropy at 298.15 K (vibrations below 60 cm^-1 counted as 60): 498.1 J/(mol K)
Rotational constants (GHz): 1.298, 0.573, 0.458

### O=C/C(=C/Cl)C1CC1, C6H7ClO

Vibrational wavenumbers, cm⁻¹: 47, 112, 144, 186, 248, 306, 329, 414, 547, 702, 719, 796, 826, 854, 885, 950, 957, 1008, 1066, 1083, 1109, 1121, 1192, 1202, 1230, 1330, 1420, 1429, 1476, 1518, 1652, 1750, 2924, 3151, 3156, 3162, 3196, 3238, 3252
Zero-point energy: 303 kJ/mol
Entropy at 298.15 K (vibrations below 60 cm^-1 counted as 60): 377.9 J/(mol K)
Rotational constants (GHz): 2.487, 1.278, 0.878

### C=C[C@H](S/C=C/N(C)C)C1CC1, C10H17NS

Vibrational wavenumbers, cm⁻¹: 30, 34, 52, 69, 93, 142, 155, 178, 214, 228, 229, 264, 288, 330, 374, 391, 425, 434, 457, 523, 637, 760, 784, 800, 840, 858, 875, 908, 927, 931, 967, 972, 994, 1015, 1051, 1073, 1086, 1115, 1129, 1134, 1144, 1165, 1173, 1201, 1220, 1227, 1236, 1284, 1315, 1318, 1349, 1387, 1418, 1449, 1461, 1471, 1475, 1493, 1497, 1515, 1517, 1528, 1657, 1684, 2982, 2988, 3044, 3086, 3088, 3132, 3135, 3140, 3143, 3148, 3152, 3159, 3169, 3193, 3229, 3234, 3242
Zero-point energy: 659 kJ/mol
Entropy at 298.15 K (vibrations below 60 cm^-1 counted as 60): 505.7 J/(mol K)
Rotational constants (GHz): 1.498, 0.369, 0.330